Proton affinities, calculated (isolated molecules, 298.15 K, ±0.5 kcal/mol)

O=C(S)C=CCO:

ion formed,atom,proton affinity (kcal/mol)
OCC=CC(=[OH+])S,O,200.8

CSC(Nc1cccs1)C(=O)O:

ion formed,atom,proton affinity (kcal/mol)
CSC([NH2+]c1cccs1)C(=O)O,N,214.2